Electron affinities of radicals (calculated, isolated molecules, 298.15 K, ±2 kJ/mol)

radical: anion; electron affinity (kJ/mol)
[CH2]C(=O)NC(C)C#N: [CH2-]C(=O)NC(C)C#N; 201
CC(=O)[N]C(C)C#N: CC(=O)[N-]C(C)C#N; 327
C[C](C#N)NC(C)=O: CC(=O)N[C-](C)C#N; 159
[CH2]C(=O)NC(C)CCC(=O)O: [CH2-]C(=O)NC(C)CCC(=O)O; 164
CC(=O)[N]C(C)CCC(=O)O: CC(=O)[N-]C(C)CCC(=O)O; 322
CC(=O)NC(C)C[CH]C(=O)O: CC(=O)NC(C)C[CH-]C(=O)O; 228
CC(=O)NC(C)CCC([O])=O: CC(=O)NC(C)CCC(=O)[O-]; 387
COCC[C](C)S(C)(=O)=O: COCC[C-](C)S(C)(=O)=O; 169
[CH2]S(=O)(=O)C(C)CCOC: [CH2-]S(=O)(=O)C(C)CCOC; 220